**Electron affinities of radicals (computed, gas phase, 298.15 K, from a machine-learned potential, ±0.5 kcal/mol)**

| radical | anion | electron affinity (kcal/mol) |
| --- | --- | --- |
| C[N]C(=O)C(N)COC | C[N-]C(=O)C(N)COC | 66.4 |
| CNC(=O)[C](N)COC | CNC(=O)[C-](N)COC | 26.5 |
| CNC(=O)C([NH])COC | CNC(=O)C([NH-])COC | 35.7 |
| CNC(=O)[C](N)N(C)C | CNC(=O)[C-](N)N(C)C | 19.8 |
| CNC(=O)C([NH])N(C)C | CNC(=O)C([NH-])N(C)C | 36.5 |